**Conformers (calculated, isolated molecules, atoms numbered as in the SMILES, hydrogens last, machine-learned potential, ±0.004 eV)**

Nc1ccc(C(=O)C(=O)CC(=O)O)cc1

| conformer | shape | ΔE (eV) |
| --- | --- | --- |
| 1 | H16-N1-C2-C3 -160°; C4-C5-C6-O7 -6°; C5-C6-C8-O9 -38°; C6-C8-C10-C11 -64°; C8-C10-C11-O12 -5° | 0.000 |
| 2 | H16-N1-C2-C3 -24°; C4-C5-C6-O7 -6°; C5-C6-C8-O9 -34°; C6-C8-C10-C11 -59°; C8-C10-C11-O12 -14° | 0.002 |
| 3 | H16-N1-C2-C3 -159°; C4-C5-C6-O7 -171°; C5-C6-C8-O9 34°; C6-C8-C10-C11 56°; C8-C10-C11-O12 -160° | 0.043 |
| 4 | H16-N1-C2-C3 163°; C4-C5-C6-O7 -3°; C5-C6-C8-O9 -37°; C6-C8-C10-C11 89°; C8-C10-C11-O12 121°; hydrogen bond O13-H···O7 1.76 Å | 0.050 |

Nc1ccc(C(=O)C(=O)CO)cc1

| conformer | shape | ΔE (eV) |
| --- | --- | --- |
| 1 | H14-N1-C2-C3 22°; C4-C5-C6-O7 5°; C5-C6-C8-O9 38°; C6-C8-C10-O11 -180°; C8-C10-O11-H20 5°; hydrogen bond O11-H···O9 2.05 Å | 0.000 |
| 2 | H14-N1-C2-C3 23°; C4-C5-C6-O7 4°; C5-C6-C8-O9 39°; C6-C8-C10-O11 33°; C8-C10-O11-H20 -64°; hydrogen bond O11-H···O7 2.14 Å | 0.058 |
| 3 | H14-N1-C2-C3 -160°; C4-C5-C6-O7 177°; C5-C6-C8-O9 -41°; C6-C8-C10-O11 -32°; C8-C10-O11-H20 64°; hydrogen bond O11-H···O7 2.13 Å | 0.059 |

Nc1ccc(C(=O)C(=O)O)cc1

| conformer | shape | ΔE (eV) |
| --- | --- | --- |
| 1 | H13-N1-C2-C3 -161°; C4-C5-C6-O7 179°; C5-C6-C8-O9 -1°; C6-C8-O10-H17 0°; hydrogen bond O10-H···O7 1.89 Å | 0.000 |
| 2 | H13-N1-C2-C3 160°; C4-C5-C6-O7 0°; C5-C6-C8-O9 51°; C6-C8-O10-H17 -176° | 0.156 |
| 3 | H13-N1-C2-C3 160°; C4-C5-C6-O7 -178°; C5-C6-C8-O9 50°; C6-C8-O10-H17 -176° | 0.158 |

Nc1ccc(C(=O)C(=O)c2ccc(F)cc2)cc1

| conformer | shape | ΔE (eV) |
| --- | --- | --- |
| 1 | H19-N1-C2-C3 24°; C4-C5-C6-O7 0°; C5-C6-C8-O9 57°; C6-C8-C10-C11 4° | 0.000 |
| 2 | H19-N1-C2-C3 160°; C4-C5-C6-O7 0°; C5-C6-C8-O9 -57°; C6-C8-C10-C11 177° | 0.003 |